**Isomers (computed, gas phase, 298.15 K, from a machine-learned potential, ±0.6 kcal/mol)**

C9H15FS

isomer: ΔH relative to the lowest isomer listed (kcal/mol)
F[C@H]1CCCC[C@H]2SCC[C@H]12: 0.0
F[C@H]1CC[C@@H]2CCCCS[C@@H]21: 3.4
C=C[C@H](F)S/C=C/C(C)(C)C: 32.9
C=C[C@H](S/C=C\F)C(C)(C)C: 34.8

C6H7ClN2O4S2

CS(=O)(=O)c1ccc(S(N)(=O)=O)c(Cl)n1: 0.0
CS(=O)(=O)c1cc(S(N)(=O)=O)ncc1Cl: 3.9